# Calculated conformers (isolated molecules, atoms numbered as in the SMILES, hydrogens last, from a machine-learned potential, ±0.4 kJ/mol)

## COC(=O)[C@@H]1CC[C@]2(F)CCCC[C@H](N)[C@@H]12

{"conformer": "1", "shape": "C1-O2-C3-O4 2°; O2-C3-C5-C6 -151°; C13-C14-N15-H34 -178°", "energy_above_the_lowest_kj_per_mol": 0.00}
{"conformer": "2", "shape": "C1-O2-C3-O4 0°; O2-C3-C5-C6 -85°; C13-C14-N15-H34 57°", "energy_above_the_lowest_kj_per_mol": 0.36}
{"conformer": "3", "shape": "C1-O2-C3-O4 2°; O2-C3-C5-C6 -92°; C13-C14-N15-H34 -64°", "energy_above_the_lowest_kj_per_mol": 1.16}
{"conformer": "4", "shape": "C1-O2-C3-O4 -1°; O2-C3-C5-C6 40°; C13-C14-N15-H34 -179°", "energy_above_the_lowest_kj_per_mol": 2.27}
{"conformer": "5", "shape": "C1-O2-C3-O4 0°; O2-C3-C5-C6 -77°; C13-C14-N15-H34 57°", "energy_above_the_lowest_kj_per_mol": 2.88}

## CC(=O)N/C=C\C(=O)CCC(=O)O

{"conformer": "1", "shape": "C1-C2-N4-C5 -179°; C2-N4-C5-C6 180°; C5-C6-C7-O8 1°; C6-C7-C9-C10 173°; C7-C9-C10-C11 -67°; hydrogen bond N4-H···O8 1.92 Å", "energy_above_the_lowest_kj_per_mol": 0.00}
{"conformer": "2", "shape": "C1-C2-N4-C5 178°; C2-N4-C5-C6 179°; C5-C6-C7-O8 1°; C6-C7-C9-C10 173°; C7-C9-C10-C11 -67°; hydrogen bond N4-H···O8 1.92 Å", "energy_above_the_lowest_kj_per_mol": 0.15}
{"conformer": "3", "shape": "C1-C2-N4-C5 -179°; C2-N4-C5-C6 -179°; C5-C6-C7-O8 0°; C6-C7-C9-C10 180°; C7-C9-C10-C11 -180°; hydrogen bond N4-H···O8 1.92 Å", "energy_above_the_lowest_kj_per_mol": 3.70}
{"conformer": "4", "shape": "C1-C2-N4-C5 179°; C2-N4-C5-C6 -179°; C5-C6-C7-O8 -1°; C6-C7-C9-C10 -178°; C7-C9-C10-C11 -177°; hydrogen bond N4-H···O8 1.93 Å", "energy_above_the_lowest_kj_per_mol": 8.91}

## C1=C(c2ccccc2)[C@@H](c2cccs2)CC1

{"conformer": "1", "shape": "C1-C2-C3-C4 166°; C2-C9-C10-C11 28°", "energy_above_the_lowest_kj_per_mol": 0.00}
{"conformer": "2", "shape": "C1-C2-C3-C4 -5°; C2-C9-C10-C11 -145°", "energy_above_the_lowest_kj_per_mol": 0.42}
{"conformer": "3", "shape": "C1-C2-C3-C4 30°; C2-C9-C10-C11 -136°", "energy_above_the_lowest_kj_per_mol": 1.55}

## O=C(O[C@@H]1CCCNC1)[C@@H]1CCCSCC1

{"conformer": "1", "shape": "O1-C2-O3-C4 -3°; C2-O3-C4-C5 -80°; O1-C2-C10-C11 108°; O3 on C4 axial", "energy_above_the_lowest_kj_per_mol": 0.00}
{"conformer": "2", "shape": "O1-C2-O3-C4 0°; C2-O3-C4-C5 -157°; O1-C2-C10-C11 90°; O3 on C4 equatorial", "energy_above_the_lowest_kj_per_mol": 0.99}
{"conformer": "3", "shape": "O1-C2-O3-C4 -1°; C2-O3-C4-C5 -81°; O1-C2-C10-C11 -117°; O3 on C4 equatorial", "energy_above_the_lowest_kj_per_mol": 2.48}
{"conformer": "4", "shape": "O1-C2-O3-C4 -4°; C2-O3-C4-C5 -84°; O1-C2-C10-C11 98°; O3 on C4 equatorial", "energy_above_the_lowest_kj_per_mol": 3.01}
{"conformer": "5", "shape": "O1-C2-O3-C4 -1°; C2-O3-C4-C5 -84°; O1-C2-C10-C11 56°; O3 on C4 equatorial", "energy_above_the_lowest_kj_per_mol": 6.16}